## Conformers of C[C@H]1NCOC[C@H]1C=O, computed (gas phase, atoms numbered as in the SMILES, hydrogens last, machine-learned potential, ±0.4 kJ/mol)

conformer	shape	energy above the lowest (kJ/mol)
1	C6-C7-C8-O9 -126°; C1 on C2 equatorial; C8 on C7 axial	0.00
2	C6-C7-C8-O9 2°; C1 on C2 axial; C8 on C7 equatorial	3.80
3	C6-C7-C8-O9 145°; C1 on C2 axial; C8 on C7 equatorial	8.12
4	C6-C7-C8-O9 -119°; C1 on C2 equatorial; C8 on C7 axial	8.84
5	C6-C7-C8-O9 35°	19.83